**Bonds broken and formed, calculated (isolated molecules, 298.15 K, bond dissociation enthalpies in kJ/mol, from a machine-learned potential, ±2 kJ/mol)**

C=CC1CC1 + CCl -> CC=CC1CC1 + Cl: ΔH -40.9 kJ/mol
  broken: C-H in C=CC1CC1 461.5, C-Cl in CCl 349.7
  formed: C-C in CC=CC1CC1 421.0, H-Cl in Cl 431.1

CC(=O)NCC(CC=O)N(C)C + CCl -> C + CC(=O)NCC(CC=O)N(C)CCl: ΔH -45.6 kJ/mol
  broken: H-C in CC(=O)NCC(CC=O)N(C)C 388.4, C-Cl in CCl 349.7
  formed: H-C in C 438.0, C-Cl in CC(=O)NCC(CC=O)N(C)CCl 345.7

CS(=O)(=O)OCC(=O)O + Br -> CS(=O)(=O)OCBr + O=CO: ΔH 56.8 kJ/mol
  broken: C-C in CS(=O)(=O)OCC(=O)O 379.4, Br-H in Br 364.7
  formed: C-Br in CS(=O)(=O)OCBr 275.7, C-H in O=CO 411.6